Acidities of CSSCC#N, calculated (isolated molecules, 298.15 K, ±1.8 kJ/mol):

ion formed: atom; deprotonation enthalpy (kJ/mol)
CSS[CH-]C#N: C; 1448